Ladder of single atoms of H, Na and O, Na5H5O6, calculated:

Start (Å):
Na 0.08 1.48 -0.10
H -0.03 3.10 -0.03
H -0.06 4.60 -0.07
O 0.02 6.31 0.06
O 0.10 7.78 0.00
H -0.08 9.31 -0.06
H 3.26 0.02 0.07
O 3.26 1.51 0.06
O 3.19 3.08 0.10
O 3.26 4.60 -0.08
O 3.16 6.29 0.03
Na 3.26 7.78 -0.05
H 3.26 9.15 -0.04
Na 1.57 1.68 0.04
Na 1.77 4.88 0.04
Na 1.60 7.94 0.09

Relaxed: Na5H5O6
Energy released: 3551 kJ/mol, ±2%

Heated to 2200 K, 1.5 ps at each temperature: Na3H2O5, Na2H2O and H